**Geometry and vibrations, calculated (isolated molecules, Å, at the energy minimum)**

**O=C[C@H]1CC[C@H](O)[C@@H](C(=O)CCl)CC1, C10H15ClO3**

29
O=C[C@H]1CC[C@H](O)[C@@H](C(=O)CCl)CC1 C10H15ClO3
H -1.1358 -1.8630 1.0696
C 2.3611 0.7340 2.5229
H 0.2998 -1.9626 0.0987
H 2.3663 -0.7375 -0.0944
C -3.4065 -0.0142 -1.0992
H 1.0209 -1.4181 2.2844
C -2.1646 -0.8724 -1.0032
H -0.1663 0.9233 -3.2369
C -0.3326 -1.2612 0.6441
C 2.1028 0.3137 0.0455
C 0.4468 -0.6277 1.7932
H 0.9517 1.8550 -0.9083
H -4.2043 -0.5687 -1.5793
C -0.9276 -0.2662 -0.3603
H 0.8079 1.4331 1.3277
H 0.3361 -0.9359 -1.9260
H -3.1845 0.9082 -1.6278
C 1.2762 0.8342 -1.1275
H 1.9103 0.8919 -2.0169
C 0.0408 0.0324 -1.5059
O -0.7230 0.7562 -2.4738
C 1.3973 0.5088 1.3822
H 1.8841 0.8074 3.5189
O -2.1605 -1.9997 -1.4399
H -1.2042 0.6700 0.1307
Cl -3.9445 0.4217 0.5486
O 3.5594 0.8234 2.4165
H -0.2522 -0.2449 2.5396
H 3.0455 0.8589 0.0769

Vibrational wavenumbers, cm⁻¹: 36, 39, 61, 81, 105, 127, 158, 174, 209, 230, 258, 260, 294, 327, 375, 392, 430, 444, 488, 552, 570, 674, 690, 750, 783, 818, 855, 879, 916, 920, 960, 970, 1029, 1039, 1054, 1080, 1083, 1107, 1118, 1139, 1177, 1194, 1216, 1229, 1242, 1272, 1278, 1301, 1317, 1329, 1331, 1355, 1369, 1386, 1399, 1406, 1412, 1430, 1434, 1473, 1495, 1496, 1498, 1513, 1775, 1780, 2911, 2993, 3007, 3019, 3025, 3041, 3052, 3059, 3068, 3070, 3097, 3100, 3103, 3185, 3841
Zero-point energy: 634.9 kJ/mol
Entropy at 298.15 K (vibrations below 60 cm^-1 counted as 60): 509.4 J/(mol K)
Rotational constants (GHz): 0.970, 0.340, 0.295

**O=C[C@H]1CC[C@@H](O)[C@@H](C(=O)CCl)CC1, C10H15ClO3**

29
O=C[C@H]1CC[C@@H](O)[C@@H](C(=O)CCl)CC1 C10H15ClO3
C -1.2750 -1.7836 2.7256
H -1.9746 -1.1214 -0.0512
O -2.4584 -1.8018 2.9545
H -0.5734 -2.3376 3.3791
C 0.2673 -2.0621 0.8279
H 2.0749 -0.9294 0.5476
H -1.7704 0.9990 -0.9536
H -1.2680 1.7435 0.5465
C -0.6123 -1.0550 1.5780
H 2.2786 2.9970 -1.3160
C 0.4679 1.9112 -1.6233
C 0.3351 0.8603 -0.5434
H 0.9875 3.9255 -2.1165
C -1.6312 -0.3801 0.6695
C -1.1350 0.8585 -0.0784
H 1.7436 -0.2223 -1.7314
H -0.3402 -0.4699 -2.6331
O 0.0419 1.7176 -2.7438
C 1.3340 -1.4475 -0.0673
C 1.2092 3.2024 -1.3399
H 0.0398 -0.3116 2.0595
H -0.3848 -2.7004 0.2293
H 0.7744 -2.7116 1.5472
H 0.9791 1.1380 0.2938
Cl 0.7723 3.9039 0.2355
H 1.8585 -2.2544 -0.5815
H -2.5001 -0.0970 1.2628
C 0.8589 -0.4670 -1.1281
O -0.0996 -1.1043 -1.9492

Vibrational wavenumbers, cm⁻¹: 26, 45, 54, 74, 121, 135, 150, 174, 196, 217, 246, 273, 346, 372, 397, 423, 437, 503, 518, 570, 646, 690, 703, 743, 806, 814, 849, 876, 895, 921, 943, 958, 977, 1025, 1057, 1083, 1095, 1110, 1125, 1148, 1165, 1202, 1218, 1250, 1257, 1278, 1281, 1296, 1317, 1332, 1355, 1362, 1380, 1393, 1405, 1413, 1419, 1432, 1456, 1462, 1481, 1489, 1498, 1513, 1752, 1782, 2901, 2966, 2977, 3024, 3033, 3044, 3056, 3063, 3076, 3078, 3088, 3089, 3112, 3169, 3780
Zero-point energy: 636.3 kJ/mol
Entropy at 298.15 K (vibrations below 60 cm^-1 counted as 60): 505.3 J/(mol K)
Rotational constants (GHz): 0.888, 0.365, 0.303

**CC(=O)OCC[C@H](Cl)C(=O)O, C6H9ClO4**

20
CC(=O)OCC[C@H](Cl)C(=O)O C6H9ClO4
Cl 1.2449 2.8032 -1.3872
H 0.5585 0.1147 2.5778
H 0.6035 2.1914 1.3532
H -0.3022 -3.5312 -0.9942
C -0.1195 -1.7087 0.0749
C -1.1130 1.7673 -0.7065
C 0.4201 -3.0391 -0.3535
H -2.5276 1.8041 -1.9145
C 0.8418 1.2789 0.8069
O 0.6589 -1.1532 1.0198
H 1.3486 -2.8844 -0.9008
C 0.3645 1.4406 -0.6219
H 0.6459 -3.6518 0.5151
O -1.7714 2.1683 0.2157
C 0.2162 0.1125 1.5468
H 1.9251 1.1638 0.7990
O -1.1063 -1.1794 -0.3729
H 0.5714 0.5723 -1.2387
H -0.8688 0.1564 1.5216
O -1.5904 1.5745 -1.9406

Vibrational wavenumbers, cm⁻¹: 40, 51, 66, 83, 92, 142, 152, 204, 271, 284, 350, 413, 475, 517, 548, 612, 616, 648, 699, 793, 837, 870, 927, 954, 1016, 1073, 1081, 1121, 1126, 1178, 1235, 1257, 1282, 1309, 1342, 1399, 1405, 1423, 1439, 1472, 1480, 1488, 1506, 1791, 1819, 3066, 3067, 3097, 3119, 3143, 3144, 3160, 3183, 3777
Zero-point energy: 404.6 kJ/mol
Entropy at 298.15 K (vibrations below 60 cm^-1 counted as 60): 462.6 J/(mol K)
Rotational constants (GHz): 1.387, 0.614, 0.562

**C[C@H]1CNC[C@H]2[C@H](S)[C@@H]3CCCCCC[C@@]3([N+](=O)[O-])[C@@H]21, C15H26N2O2S**

46
C[C@H]1CNC[C@H]2[C@H](S)[C@@H]3CCCCCC[C@@]3([N+](=O)[O-])[C@@H]21 C15H26N2O2S
H -0.9039 0.8039 -1.8166
H 1.4858 -2.6010 -0.6882
H -2.5295 2.3003 3.0090
H -3.8027 3.1077 1.1026
C -2.1345 2.1313 2.0057
N 3.9335 -1.1985 -0.5630
H -1.9914 -0.0075 1.9106
H -2.1397 2.4660 -0.7535
C 1.2796 0.8371 1.3778
C -3.3103 2.1354 1.0339
C 1.5761 -1.7488 -1.3724
C 1.1105 -0.4941 -0.6355
H -0.8343 0.7266 2.9760
H 4.0295 -2.0007 0.0471
H 0.7849 -1.1968 -3.3149
H 1.7021 1.7975 1.0713
H 3.5102 0.8321 -0.4039
H 4.0499 0.0676 1.0907
H 1.9236 -1.1912 1.2076
C 3.4230 -0.0710 0.2102
H -3.1154 -0.2779 -0.0237
C -2.7626 0.3794 -0.8204
S 1.6669 0.7964 3.1439
O -1.3919 -2.4381 -0.0779
H -1.4753 2.9786 1.7929
H 1.2124 -0.4436 3.3667
H -0.1754 -2.4231 -2.4758
H 1.2608 0.3628 -1.3075
C -0.2273 0.8052 0.9210
H 1.3626 -2.8581 -3.2062
H 3.1516 -0.7391 -2.4251
C 0.8360 -2.0717 -2.6640
C 3.0718 -1.5433 -1.6849
C -1.3142 0.8415 2.0069
H -0.3497 1.7073 0.3181
H -3.3983 0.1532 -1.6767
C 1.9717 -0.2814 0.6041
H -3.8393 2.2214 -1.0204
O -0.2797 -1.8354 1.6725
H -4.0461 1.3980 1.3694
H -1.3959 -0.8708 -1.8981
N -0.7181 -1.6340 0.5467
C -1.3407 -0.0130 -1.2361
C -2.9922 1.8580 -0.4371
H 3.4669 -2.4448 -2.1543
C -0.3410 -0.3235 -0.1285

Vibrational wavenumbers, cm⁻¹: 42, 57, 69, 99, 122, 133, 156, 164, 184, 199, 227, 234, 255, 269, 295, 302, 318, 331, 337, 356, 364, 388, 388, 424, 445, 462, 483, 501, 542, 545, 579, 615, 660, 724, 760, 767, 792, 822, 833, 851, 872, 882, 886, 898, 911, 925, 944, 955, 991, 998, 1008, 1030, 1035, 1048, 1066, 1091, 1102, 1118, 1129, 1139, 1151, 1151, 1162, 1169, 1181, 1189, 1198, 1216, 1236, 1248, 1265, 1286, 1289, 1303, 1308, 1318, 1321, 1331, 1336, 1344, 1353, 1358, 1373, 1375, 1381, 1389, 1392, 1393, 1399, 1400, 1406, 1408, 1415, 1417, 1475, 1483, 1485, 1490, 1494, 1497, 1502, 1503, 1504, 1511, 1521, 1585, 2694, 2977, 3001, 3009, 3013, 3015, 3017, 3021, 3030, 3031, 3040, 3044, 3046, 3056, 3060, 3064, 3068, 3076, 3083, 3087, 3096, 3098, 3113, 3131, 3153, 3517
Zero-point energy: 1065.7 kJ/mol
Entropy at 298.15 K (vibrations below 60 cm^-1 counted as 60): 575.6 J/(mol K)
Rotational constants (GHz): 0.438, 0.285, 0.213

**C[C@H]1CNC[C@H]2[C@@H](S)[C@H]3CCCCCC[C@]3([N+](=O)[O-])[C@H]21, C15H26N2O2S**

46
C[C@H]1CNC[C@H]2[C@@H](S)[C@H]3CCCCCC[C@]3([N+](=O)[O-])[C@H]21 C15H26N2O2S
H -2.1587 2.6207 2.1298
H -0.1276 -3.3143 -3.0172
O -2.2099 -0.6888 -0.7883
C -1.6465 1.6680 1.9797
H 1.4718 3.3778 -0.5384
C 1.5167 1.2629 -2.3200
H 2.3024 1.9880 -2.5285
H 0.4515 -1.8826 1.4927
H -1.4769 -0.9764 4.2387
C 1.9442 0.4289 -1.1167
H -1.0917 1.5245 4.0533
H -2.2717 1.1230 1.2717
H 2.9562 0.0806 -1.3335
O -1.2730 1.2168 -1.1403
H -1.7325 -2.3748 2.4852
H 0.5984 1.8139 -2.1009
H 0.2592 -1.1997 -4.2108
N -1.2839 0.0973 -0.6520
C 1.9287 1.1512 0.2370
C -0.0647 -0.3624 0.1376
H 0.2961 2.5664 2.0878
S 2.4584 2.8852 0.2176
H 1.1661 0.9475 -4.2957
C -0.4769 -1.5471 1.0222
C 0.5819 0.7973 0.9575
H -1.1628 -2.5191 -1.8360
C -0.1326 -2.7822 -2.0657
C -1.1094 -0.5030 3.3269
H -0.4450 2.6418 0.5099
C -1.5243 -1.3658 2.1257
H -0.6453 -0.1893 -3.0863
H 0.2256 -3.4723 -1.3014
C -1.6441 0.9345 3.3176
C 0.7720 -1.5604 -2.1691
H 1.7612 -1.9169 -2.4742
H 0.8787 0.3136 1.8856
C -0.2864 1.9902 1.3663
C 1.0602 -0.8026 -0.8583
N 1.3792 0.3888 -3.4810
H -0.0222 -0.5093 3.4221
H 1.6557 -1.4812 -0.2382
H -2.4630 -1.0085 1.7011
C 0.3434 -0.6210 -3.2902
H -0.8062 -2.3547 0.3746
H 2.7267 0.7072 0.8349
H -2.6790 0.9065 3.6669

Vibrational wavenumbers, cm⁻¹: 33, 67, 100, 136, 152, 158, 170, 184, 204, 228, 234, 256, 270, 279, 282, 296, 306, 325, 352, 356, 370, 381, 416, 440, 446, 487, 505, 523, 534, 563, 580, 624, 646, 730, 742, 771, 794, 802, 838, 856, 861, 865, 882, 899, 907, 940, 955, 973, 979, 1001, 1003, 1015, 1024, 1045, 1058, 1073, 1098, 1116, 1127, 1141, 1144, 1154, 1157, 1172, 1183, 1193, 1214, 1226, 1234, 1248, 1269, 1284, 1288, 1298, 1313, 1321, 1328, 1332, 1340, 1345, 1353, 1364, 1368, 1373, 1386, 1392, 1395, 1397, 1403, 1407, 1414, 1419, 1420, 1442, 1479, 1487, 1488, 1494, 1497, 1509, 1514, 1516, 1518, 1520, 1526, 1592, 2709, 2986, 3006, 3019, 3020, 3034, 3035, 3036, 3038, 3041, 3043, 3046, 3049, 3056, 3058, 3074, 3075, 3087, 3094, 3095, 3096, 3104, 3116, 3136, 3138, 3538
Zero-point energy: 1069.7 kJ/mol
Entropy at 298.15 K (vibrations below 60 cm^-1 counted as 60): 559.4 J/(mol K)
Rotational constants (GHz): 0.427, 0.325, 0.230

**Fc1ccc(-c2ccccc2)cn1, C11H8FN**

21
Fc1ccc(-c2ccccc2)cn1 C11H8FN
H -1.6764 1.5916 0.2690
C 0.1233 -1.9182 0.4406
C 0.1921 0.5609 0.0289
H 1.0148 -1.8444 1.0478
H -0.6466 3.8153 0.5190
C -0.0196 2.9482 0.3679
H 3.2378 2.0607 0.1209
C -1.6467 -3.1521 -0.5146
H -2.0333 -0.0862 -1.3933
C -0.6011 1.6953 0.2181
H 1.8155 4.0597 0.4550
F -2.2686 -4.3174 -0.7015
C -1.5821 -0.9350 -0.8963
C 2.1622 1.9620 0.1531
N -2.1948 -2.1112 -1.0828
H -0.1119 -4.0562 0.6857
C -0.4903 -3.1427 0.2549
C 1.3636 3.0854 0.3371
C 1.5807 0.7098 -0.0012
C -0.4257 -0.7694 -0.1399
H 2.2072 -0.1561 -0.1684

Vibrational wavenumbers, cm⁻¹: 66, 72, 106, 199, 288, 312, 399, 412, 434, 463, 520, 567, 587, 626, 650, 711, 726, 757, 782, 851, 858, 865, 932, 958, 989, 990, 1007, 1014, 1023, 1048, 1068, 1102, 1140, 1174, 1202, 1273, 1294, 1311, 1321, 1330, 1357, 1405, 1484, 1516, 1546, 1619, 1635, 1646, 1656, 3179, 3180, 3184, 3192, 3194, 3201, 3211, 3227
Zero-point energy: 423.8 kJ/mol
Entropy at 298.15 K (vibrations below 60 cm^-1 counted as 60): 409.2 J/(mol K)
Rotational constants (GHz): 2.918, 0.396, 0.358